# Bond strengths (calculated, isolated molecules, 298.15 K, from a machine-learned potential, ±0.02 eV)

## CCCC(C)(C)F

| bond | radicals formed | bond dissociation enthalpy (eV) |
| --- | --- | --- |
| C-F | CCC[C](C)C + [F] | 5.050 |
| C-H | [CH2]C(C)(F)CCC + [H] | 4.469 |
| C-H | [CH2]CCC(C)(C)F + [H] | 4.397 |
| C-H | CC[CH]C(C)(C)F + [H] | 4.330 |
| C-H | C[CH]CC(C)(C)F + [H] | 4.270 |
| C-C | CCC[C](C)F + [CH3] | 3.927 |
| C-C | [CH2]C + [CH2]C(C)(C)F | 3.889 |
| C-C | [CH2]CC + C[C](C)F | 3.880 |
| C-C | [CH3] + [CH2]CC(C)(C)F | 3.866 |

## CCCC(C)(C)N

| bond | radicals formed | bond dissociation enthalpy (eV) |
| --- | --- | --- |
| C-H | [CH2]C(C)(N)CCC + [H] | 4.449 |
| C-H | [CH2]CCC(C)(C)N + [H] | 4.392 |
| N-H | CCCC(C)(C)[NH] + [H] | 4.350 |
| C-H | CC[CH]C(C)(C)N + [H] | 4.292 |
| C-H | C[CH]CC(C)(C)N + [H] | 4.252 |
| C-C | [CH3] + [CH2]CC(C)(C)N | 3.840 |
| C-C | [CH2]C + [CH2]C(C)(C)N | 3.803 |
| C-N | CCC[C](C)C + [NH2] | 3.699 |
| C-C | CCC[C](C)N + [CH3] | 3.554 |
| C-C | [CH2]CC + C[C](C)N | 3.503 |

## CCCC(C)(C)N(C)C

| bond | radicals formed | bond dissociation enthalpy (eV) |
| --- | --- | --- |
| C-H | [CH2]C(C)(CCC)N(C)C + [H] | 4.416 |
| C-H | [CH2]CCC(C)(C)N(C)C + [H] | 4.391 |
| C-H | CC[CH]C(C)(C)N(C)C + [H] | 4.256 |
| C-H | C[CH]CC(C)(C)N(C)C + [H] | 4.251 |
| C-H | [CH2]N(C)C(C)(C)CCC + [H] | 3.946 |
| C-C | [CH3] + [CH2]CC(C)(C)N(C)C | 3.847 |
| C-C | [CH2]C + [CH2]C(C)(C)N(C)C | 3.811 |
| C-C | CCC[C](C)N(C)C + [CH3] | 3.470 |
| C-C | [CH2]CC + C[C](C)N(C)C | 3.436 |
| C-N | CCCC(C)(C)[N]C + [CH3] | 3.292 |
| C-N | CCC[C](C)C + C[N]C | 3.219 |

## CCCC(C)(C)NC(C)=O

| bond | radicals formed | bond dissociation enthalpy (eV) |
| --- | --- | --- |
| N-H | CCCC(C)(C)[N]C(C)=O + [H] | 4.665 |
| C-H | [CH2]C(C)(CCC)NC(C)=O + [H] | 4.478 |
| C-H | [CH2]CCC(C)(C)NC(C)=O + [H] | 4.400 |
| C-H | CC[CH]C(C)(C)NC(C)=O + [H] | 4.321 |
| C-H | [CH2]C(=O)NC(C)(C)CCC + [H] | 4.268 |
| C-H | C[CH]CC(C)(C)NC(C)=O + [H] | 4.248 |
| C-N | CCCC(C)(C)[NH] + C[C]=O | 4.148 |
| C-N | CCC[C](C)C + CC([NH])=O | 4.085 |
| C-C | [CH2]C + [CH2]C(C)(C)NC(C)=O | 3.894 |
| C-C | [CH3] + [CH2]CC(C)(C)NC(C)=O | 3.851 |
| C-C | CCCC(C)(C)N[C]=O + [CH3] | 3.770 |
| C-C | CCC[C](C)NC(C)=O + [CH3] | 3.644 |
| C-C | [CH2]CC + C[C](C)NC(C)=O | 3.634 |

## CCCC(C)(C)OC

| bond | radicals formed | bond dissociation enthalpy (eV) |
| --- | --- | --- |
| C-H | [CH2]C(C)(CCC)OC + [H] | 4.423 |
| C-H | [CH2]CCC(C)(C)OC + [H] | 4.392 |
| C-H | CC[CH]C(C)(C)OC + [H] | 4.269 |
| C-H | C[CH]CC(C)(C)OC + [H] | 4.252 |
| C-H | [CH2]OC(C)(C)CCC + [H] | 4.122 |
| C-C | [CH3] + [CH2]CC(C)(C)OC | 3.848 |
| C-C | [CH2]C + [CH2]C(C)(C)OC | 3.841 |
| C-C | CCC[C](C)OC + [CH3] | 3.699 |
| C-O | CCC[C](C)C + C[O] | 3.690 |
| C-C | [CH2]CC + CO[C](C)C | 3.656 |
| C-O | CCCC(C)(C)[O] + [CH3] | 3.579 |

## CCCC(C)(C)S

| bond | radicals formed | bond dissociation enthalpy (eV) |
| --- | --- | --- |
| C-H | [CH2]CCC(C)(C)S + [H] | 4.391 |
| C-H | [CH2]C(C)(S)CCC + [H] | 4.360 |
| C-H | C[CH]CC(C)(C)S + [H] | 4.270 |
| C-H | CC[CH]C(C)(C)S + [H] | 4.231 |
| C-C | [CH3] + [CH2]CC(C)(C)S | 3.852 |
| S-H | CCCC(C)(C)[S] + [H] | 3.796 |
| C-C | [CH2]C + [CH2]C(C)(C)S | 3.771 |
| C-C | CCC[C](C)S + [CH3] | 3.595 |
| C-C | [CH2]CC + C[C](C)S | 3.565 |
| C-S | CCC[C](C)C + [SH] | 3.157 |